## Effects of one substituent (computed, isolated molecules, 298.15 K, machine-learned potential, ±2 kJ/mol)

### Bond dissociation enthalpy

substituent	molecule	product	bond dissociation enthalpy (kJ/mol)
hydroxymethyl	NC(O)C(=O)OCCO	N[C](O)C(=O)OCCO + [H]	329.3
methylsulfonyl	CS(=O)(=O)COC(=O)C(N)O	CS(=O)(=O)COC(=O)[C](N)O + [H]	326.0
methylthio	CSCOC(=O)C(N)O	CSCOC(=O)[C](N)O + [H]	331.4
isopropyl	CC(C)COC(=O)C(N)O	CC(C)COC(=O)[C](N)O + [H]	332.7
tert-butyl	CC(C)(C)COC(=O)C(N)O	CC(C)(C)COC(=O)[C](N)O + [H]	329.4
acetyl	CC(=O)COC(=O)C(N)O	CC(=O)COC(=O)[C](N)O + [H]	329.4
methyl	CCOC(=O)C(N)O	CCOC(=O)[C](N)O + [H]	328.1
dimethylamino	CN(C)COC(=O)C(N)O	CN(C)COC(=O)[C](N)O + [H]	331.9
carbamoyl	NC(=O)COC(=O)C(N)O	N[C](O)C(=O)OCC(N)=O + [H]	334.7
methoxy	COCOC(=O)C(N)O	COCOC(=O)[C](N)O + [H]	330.7
ethyl	CCCOC(=O)C(N)O	CCCOC(=O)[C](N)O + [H]	328.9
benzyl	NC(O)C(=O)OCCc1ccccc1	N[C](O)C(=O)OCCc1ccccc1 + [H]	328.4
chloro	NC(O)C(=O)OCCl	N[C](O)C(=O)OCCl + [H]	320.4
hydroxy	NC(O)C(=O)OCO	N[C](O)C(=O)OCO + [H]	320.7
carboxy	NC(O)C(=O)OCC(=O)O	N[C](O)C(=O)OCC(=O)O + [H]	326.3
cyclopropyl	NC(O)C(=O)OCC1CC1	N[C](O)C(=O)OCC1CC1 + [H]	331.4
ethynyl	C#CCOC(=O)C(N)O	C#CCOC(=O)[C](N)O + [H]	328.5
H	COC(=O)C(N)O	COC(=O)[C](N)O + [H]	327.7
acetoxy	CC(=O)OCOC(=O)C(N)O	CC(=O)OCOC(=O)[C](N)O + [H]	330.4
methoxycarbonyl	COC(=O)COC(=O)C(N)O	COC(=O)COC(=O)[C](N)O + [H]	327.3
amino	NCOC(=O)C(N)O	NCOC(=O)[C](N)O + [H]	328.9
acetamido	CC(=O)NCOC(=O)C(N)O	CC(=O)NCOC(=O)[C](N)O + [H]	336.4
trifluoromethyl	NC(O)C(=O)OCC(F)(F)F	N[C](O)C(=O)OCC(F)(F)F + [H]	321.4
mercapto	NC(O)C(=O)OCS	N[C](O)C(=O)OCS + [H]	322.3
phenyl	NC(O)C(=O)OCc1ccccc1	N[C](O)C(=O)OCc1ccccc1 + [H]	328.7
aminomethyl	NCCOC(=O)C(N)O	NCCOC(=O)[C](N)O + [H]	331.5
bromo	NC(O)C(=O)OCBr	N[C](O)C(=O)OCBr + [H]	329.2
cyano	N#CCOC(=O)C(N)O	N#CCOC(=O)[C](N)O + [H]	345.4
vinyl	C=CCOC(=O)C(N)O	C=CCOC(=O)[C](N)O + [H]	326.9
formyl	NC(O)C(=O)OCC=O	N[C](O)C(=O)OCC=O + [H]	327.3
fluoro	NC(O)C(=O)OCF	N[C](O)C(=O)OCF + [H]	319.2
nitro	NC(O)C(=O)OC[N+](=O)[O-]	N[C](O)C(=O)OC[N+](=O)[O-] + [H]	316.4

substituent	molecule	product	bond dissociation enthalpy (kJ/mol)
fluoromethyl	FCCc1cccc(Cl)c1	FCCc1[c]c(Cl)ccc1 + [H]	479.0
allyl	C=CCCc1cccc(Cl)c1	C=CCCc1[c]c(Cl)ccc1 + [H]	478.1
aminomethyl	NCCc1cccc(Cl)c1	NCCc1[c]c(Cl)ccc1 + [H]	477.8
2-oxopropyl	CC(=O)CCc1cccc(Cl)c1	CC(=O)CCc1[c]c(Cl)ccc1 + [H]	476.8
H	Cc1cccc(Cl)c1	Cc1[c]c(Cl)ccc1 + [H]	478.0
4-chlorophenyl	Clc1ccc(Cc2cccc(Cl)c2)cc1	Clc1[c]c(Cc2ccc(Cl)cc2)ccc1 + [H]	478.4
isopropenyl	C=C(C)Cc1cccc(Cl)c1	C=C(C)Cc1[c]c(Cl)ccc1 + [H]	478.8
cyanomethyl	N#CCCc1cccc(Cl)c1	N#CCCc1[c]c(Cl)ccc1 + [H]	478.0
chloromethyl	ClCCc1cccc(Cl)c1	ClCCc1[c]c(Cl)ccc1 + [H]	478.9

### Proton affinity

substituent	molecule	product	proton affinity (kJ/mol)
carboxy	CC(=O)c1ccncc1C(=O)O	CC(=O)c1cc[nH+]cc1C(=O)O	905.3
tert-butyl	CC(=O)c1ccncc1C(C)(C)C	CC(=O)c1cc[nH+]cc1C(C)(C)C	945.0
formyl	CC(=O)c1ccncc1C=O	CC(=O)c1cc[nH+]cc1C=O	900.5
amino	CC(=O)c1ccncc1N	CC(=O)c1cc[nH+]cc1N	941.6
nitro	CC(=O)c1ccncc1[N+](=O)[O-]	CC(=O)c1cc[nH+]cc1[N+](=O)[O-]	869.5
chloro	CC(=O)c1ccncc1Cl	CC(=O)c1cc[nH+]cc1Cl	899.4
methoxy	COc1cnccc1C(C)=O	COc1c[nH+]ccc1C(C)=O	930.9
aminomethyl	CC(=O)c1ccncc1CN	CC(=O)c1cc[nH+]cc1CN	941.8
mercapto	CC(=O)c1ccncc1S	CC(=O)c1cc[nH+]cc1S	916.9
cyano	CC(=O)c1ccncc1C#N	CC(=O)c1cc[nH+]cc1C#N	869.6
acetamido	CC(=O)Nc1cnccc1C(C)=O	CC(=O)Nc1c[nH+]ccc1C(C)=O	943.0
hydroxy	CC(=O)c1ccncc1O	CC(=O)c1cc[nH+]cc1O	921.1
ethyl	CCc1cnccc1C(C)=O	CCc1c[nH+]ccc1C(C)=O	932.6
isopropyl	CC(=O)c1ccncc1C(C)C	CC(=O)c1cc[nH+]cc1C(C)C	938.7
phenyl	CC(=O)c1ccncc1-c1ccccc1	CC(=O)c1cc[nH+]cc1-c1ccccc1	937.2
benzyl	CC(=O)c1ccncc1Cc1ccccc1	CC(=O)c1cc[nH+]cc1Cc1ccccc1	940.8
methylsulfonyl	CC(=O)c1ccncc1S(C)(=O)=O	CC(=O)c1cc[nH+]cc1S(C)(=O)=O	894.7
acetoxy	CC(=O)Oc1cnccc1C(C)=O	CC(=O)Oc1c[nH+]ccc1C(C)=O	921.2
dimethylamino	CC(=O)c1ccncc1N(C)C	CC(=O)c1cc[nH+]cc1N(C)C	950.6
vinyl	C=Cc1cnccc1C(C)=O	C=Cc1c[nH+]ccc1C(C)=O	926.8
methyl	CC(=O)c1ccncc1C	CC(=O)c1cc[nH+]cc1C	929.1
methoxycarbonyl	COC(=O)c1cnccc1C(C)=O	COC(=O)c1c[nH+]ccc1C(C)=O	915.8
H	CC(=O)c1ccncc1	CC(=O)c1cc[nH+]cc1	918.1
cyclopropyl	CC(=O)c1ccncc1C1CC1	CC(=O)c1cc[nH+]cc1C1CC1	936.0
trifluoromethyl	CC(=O)c1ccncc1C(F)(F)F	CC(=O)c1cc[nH+]cc1C(F)(F)F	888.3
acetyl	CC(=O)c1ccncc1C(C)=O	CC(=O)c1cc[nH+]cc1C(C)=O	907.0
methylthio	CSc1cnccc1C(C)=O	CSc1c[nH+]ccc1C(C)=O	931.7
ethynyl	C#Cc1cnccc1C(C)=O	C#Cc1c[nH+]ccc1C(C)=O	912.6
fluoro	CC(=O)c1ccncc1F	CC(=O)c1cc[nH+]cc1F	894.6
bromo	CC(=O)c1ccncc1Br	CC(=O)c1cc[nH+]cc1Br	901.8
hydroxymethyl	CC(=O)c1ccncc1CO	CC(=O)c1cc[nH+]cc1CO	930.7
carbamoyl	CC(=O)c1ccncc1C(N)=O	CC(=O)c1cc[nH+]cc1C(N)=O	916.8